## Electron affinities of radicals (calculated, isolated molecules, 298.15 K, from a machine-learned potential, ±0.02 eV)

radical	anion	electron affinity (eV)
COC(=O)C1CCC(=O)[C](F)C1	COC(=O)C1CCC(=O)[C-](F)C1	1.768
COC(=O)C1C[CH]C(=O)C(F)C1	COC(=O)C1C[CH-]C(=O)C(F)C1	2.074
COC(=O)[C]1CCC(=O)C(F)C1	COC(=O)[C-]1CCC(=O)C(F)C1	2.092